## Bond strengths, calculated (gas phase, 298.15 K, some bonds left out, ±2 kJ/mol)

### CNC(=O)C(N)c1ccc(Cl)cc1

{"bond": "C-C", "radicals_formed": "CN[C]=O + N[CH]c1ccc(Cl)cc1", "bond_dissociation_enthalpy_kj_per_mol": 293}
{"bond": "C-N", "radicals_formed": "CNC(=O)[CH]c1ccc(Cl)cc1 + [NH2]", "bond_dissociation_enthalpy_kj_per_mol": 305}
{"bond": "C-H", "radicals_formed": "CNC(=O)[C](N)c1ccc(Cl)cc1 + [H]", "bond_dissociation_enthalpy_kj_per_mol": 321}
{"bond": "C-C", "radicals_formed": "CNC(=O)[CH]N + Clc1cc[c]cc1", "bond_dissociation_enthalpy_kj_per_mol": 364}
{"bond": "C-H", "radicals_formed": "[CH2]NC(=O)C(N)c1ccc(Cl)cc1 + [H]", "bond_dissociation_enthalpy_kj_per_mol": 391}
{"bond": "C-Cl", "radicals_formed": "CNC(=O)C(N)c1cc[c]cc1 + [Cl]", "bond_dissociation_enthalpy_kj_per_mol": 407}
{"bond": "C-N", "radicals_formed": "[CH3] + [NH]C(=O)C(N)c1ccc(Cl)cc1", "bond_dissociation_enthalpy_kj_per_mol": 407}
{"bond": "C-N", "radicals_formed": "C[NH] + NC([C]=O)c1ccc(Cl)cc1", "bond_dissociation_enthalpy_kj_per_mol": 416}
{"bond": "N-H", "radicals_formed": "CNC(=O)C([NH])c1ccc(Cl)cc1 + [H]", "bond_dissociation_enthalpy_kj_per_mol": 424}
{"bond": "N-H", "radicals_formed": "C[N]C(=O)C(N)c1ccc(Cl)cc1 + [H]", "bond_dissociation_enthalpy_kj_per_mol": 459}
{"bond": "C-H", "radicals_formed": "CNC(=O)C(N)c1[c]cc(Cl)cc1 + [H]", "bond_dissociation_enthalpy_kj_per_mol": 471}
{"bond": "C-H", "radicals_formed": "CNC(=O)C(N)c1c[c]c(Cl)cc1 + [H]", "bond_dissociation_enthalpy_kj_per_mol": 478}

### CC(=O)CN=CCOC(C)=O

{"bond": "C-N", "radicals_formed": "[CH2]C(C)=O + CC(=O)OCC=[N]", "bond_dissociation_enthalpy_kj_per_mol": 294}
{"bond": "C-C", "radicals_formed": "C[C]=O + [CH2]N=CCOC(C)=O", "bond_dissociation_enthalpy_kj_per_mol": 300}
{"bond": "C-O", "radicals_formed": "[CH2]C=NCC(C)=O + CC([O])=O", "bond_dissociation_enthalpy_kj_per_mol": 321}
{"bond": "C-H", "radicals_formed": "CC(=O)[CH]N=CCOC(C)=O + [H]", "bond_dissociation_enthalpy_kj_per_mol": 356}
{"bond": "C-C", "radicals_formed": "[CH3] + CC(=O)OCC=NC[C]=O", "bond_dissociation_enthalpy_kj_per_mol": 364}
{"bond": "C-H", "radicals_formed": "CC(=O)CN=C[CH]OC(C)=O + [H]", "bond_dissociation_enthalpy_kj_per_mol": 365}
{"bond": "C-C", "radicals_formed": "[CH]=NCC(C)=O + [CH2]OC(C)=O", "bond_dissociation_enthalpy_kj_per_mol": 376}
{"bond": "C-H", "radicals_formed": "[CH2]C(=O)CN=CCOC(C)=O + [H]", "bond_dissociation_enthalpy_kj_per_mol": 400}
{"bond": "C-C", "radicals_formed": "CC(=O)CN=CCO[C]=O + [CH3]", "bond_dissociation_enthalpy_kj_per_mol": 401}
{"bond": "C-H", "radicals_formed": "CC(=O)CN=[C]COC(C)=O + [H]", "bond_dissociation_enthalpy_kj_per_mol": 408}
{"bond": "C-H", "radicals_formed": "[CH2]C(=O)OCC=NCC(C)=O + [H]", "bond_dissociation_enthalpy_kj_per_mol": 413}
{"bond": "C-O", "radicals_formed": "CC(=O)CN=CC[O] + C[C]=O", "bond_dissociation_enthalpy_kj_per_mol": 422}

### Cc1ccc([N+](=O)[O-])c(C(=O)O)c1

{"bond": "C-N", "radicals_formed": "Cc1cc[c]c(C(=O)O)c1 + O=[N+][O-]", "bond_dissociation_enthalpy_kj_per_mol": 283}
{"bond": "C-H", "radicals_formed": "[CH2]c1ccc([N+](=O)[O-])c(C(=O)O)c1 + [H]", "bond_dissociation_enthalpy_kj_per_mol": 378}
{"bond": "C-C", "radicals_formed": "Cc1c[c]c([N+](=O)[O-])cc1 + O=[C]O", "bond_dissociation_enthalpy_kj_per_mol": 425}
{"bond": "C-C", "radicals_formed": "[CH3] + O=C(O)c1c[c]ccc1[N+](=O)[O-]", "bond_dissociation_enthalpy_kj_per_mol": 439}
{"bond": "O-H", "radicals_formed": "Cc1ccc([N+](=O)[O-])c(C([O])=O)c1 + [H]", "bond_dissociation_enthalpy_kj_per_mol": 462}
{"bond": "C-H", "radicals_formed": "Cc1[c]cc([N+](=O)[O-])c(C(=O)O)c1 + [H]", "bond_dissociation_enthalpy_kj_per_mol": 475}
{"bond": "C-H", "radicals_formed": "Cc1[c]c(C(=O)O)c([N+](=O)[O-])cc1 + [H]", "bond_dissociation_enthalpy_kj_per_mol": 480}
{"bond": "C-H", "radicals_formed": "Cc1c[c]c([N+](=O)[O-])c(C(=O)O)c1 + [H]", "bond_dissociation_enthalpy_kj_per_mol": 484}